Geometry (computed, gas phase, Å, at the energy minimum)

25
C7H15NO2
H 0.5589 1.3790 1.0596
H -0.4820 -1.9766 -2.0322
H 1.1896 -1.4483 -2.0089
H 2.0476 -2.8239 0.6019
H 2.5521 -4.1490 -0.1913
H -0.2333 3.0702 -0.5950
O -1.3660 0.8362 1.5644
H 0.0897 -3.7548 -0.3467
H -1.8932 2.6422 -0.2013
H 0.2881 0.7945 -1.3647
H -1.5006 3.3372 2.1783
C 0.4127 -1.9235 -1.4052
N 2.1680 -3.2232 -0.3196
C -0.8571 3.6881 1.3752
H -1.3635 0.2998 -1.0444
H -1.1952 4.6764 1.0681
H -1.0278 -0.0196 1.8473
C -0.4392 1.3205 0.6071
O 0.2126 -1.3749 0.9066
C -0.3702 0.3878 -0.5927
H 0.9713 -3.9284 -1.8625
C 0.1011 -1.0057 -0.2486
C 0.8654 -3.3053 -0.9752
H 0.1537 3.7877 1.7720
C -0.8827 2.7137 0.2078
SMILES: CC[C@@H](O)CC(=O)CCN

31
C12H17NO
C -1.0066 0.6833 -1.1402
H 4.7333 -3.0038 1.3667
C -3.5270 -0.7920 -2.7163
H 0.8310 0.1676 2.1951
H 2.8183 -1.7481 0.3486
C -3.0124 0.6454 -2.6580
C -1.1551 1.4233 1.1478
C -0.4025 0.9032 0.0953
H 2.4603 -2.1729 2.0169
H 3.5113 0.5171 1.0485
H -2.7094 -1.4981 -2.5751
C -2.3584 0.9499 -1.3388
H -3.0838 2.1265 1.7662
C -2.5028 1.7054 0.9580
H -4.2596 -0.9695 -1.9295
H -0.6919 1.6494 2.0986
C 3.1106 -1.5661 1.3828
C 4.5657 -1.9536 1.5975
C 1.0542 0.5788 0.2152
H 3.1367 0.1254 2.7268
C 2.8778 -0.0936 1.6902
H -3.8404 1.3368 -2.8208
H -4.1498 1.6854 -0.4152
H 5.2208 -1.3627 0.9575
H -3.9979 -1.0009 -3.6759
H 4.8699 -1.7862 2.6314
O 1.7881 0.5447 -0.7605
H -0.3935 0.3047 -1.9479
H -2.2949 0.8098 -3.4629
N 1.5077 0.3282 1.4716
C -3.0996 1.4626 -0.2736
SMILES: CCCNC(=O)c1cccc(CC)c1

31
C12H15BO3
H -0.2510 2.7612 -0.0909
B 1.2143 -2.9809 3.0118
O -0.5985 0.8059 -4.2037
C 1.6364 -1.9718 1.9086
H -1.5325 -1.3016 -0.3747
H -2.0818 0.5628 1.7728
C -0.0771 -0.1656 2.2699
C -1.0584 0.6420 1.4283
H 0.7126 1.8721 1.9023
C -0.4894 1.8884 -0.6842
C -1.1039 -0.3275 -2.2252
H 0.0533 -3.4745 4.4676
C -0.6792 0.8500 -2.8462
H -1.3349 -1.1835 -2.8430
C 1.0746 -0.7868 1.6068
H 1.4923 -0.2105 0.7855
C -0.3700 1.9632 -2.0740
H 2.6003 -4.2869 2.5667
H -0.8790 2.8115 -4.6528
H 0.8183 2.2814 -4.5534
H -0.1971 1.7661 -5.9173
H -0.5018 -0.7099 3.0970
C -0.1892 1.9904 -4.8561
H 2.4864 -2.2493 1.2899
H -0.5099 1.7894 3.2523
O 0.1680 -2.7431 3.8565
C -0.9082 0.7274 -0.0508
O 1.8791 -4.1689 3.1837
C -0.1193 1.3464 2.3492
H -0.0401 2.8849 -2.5275
C -1.2144 -0.3822 -0.8490
SMILES: COc1ccc([C@@H]2C[C@@H]2/C=C\B(O)O)cc1

28
C9H15NO2Si
C -1.3394 1.1969 1.0180
Si -0.3989 -2.7582 -0.9778
O 2.1480 -1.7675 -0.9278
C -1.8156 2.4956 3.4409
H -0.4701 -2.5144 0.4764
O -0.4886 2.3866 2.9640
H 1.9622 -1.3225 -0.0934
H 1.4154 0.2733 -2.4657
C 0.9986 1.7081 1.2982
H -0.2816 -0.1810 -2.6326
H 2.2958 1.0740 -0.2748
H -0.0340 -4.1681 -1.2212
H 1.6036 -3.1906 -2.9512
C 1.2762 1.0925 0.0892
H -2.4390 3.0569 2.7431
C 0.5757 -0.2136 -1.9600
H -1.7149 -2.4747 -1.5862
N 1.2671 -2.2413 -3.0463
C 0.9675 -1.6824 -1.7572
H 2.0015 -1.7035 -3.4943
H -2.3638 1.2315 1.3547
C 0.2626 0.5072 -0.6788
C -1.0391 0.5785 -0.1952
H -1.7519 3.0315 4.3817
H -2.2572 1.5123 3.6117
C -0.3137 1.7605 1.7707
H -1.8466 0.1478 -0.7743
H 1.7801 2.1647 1.8884
SMILES: COc1ccc(C[C@@](N)(O)[SiH3])cc1

29
C8H20Si
H -1.3230 0.3987 0.6482
C -0.1566 -0.0415 2.3909
H 0.1189 1.3772 0.8134
H 1.3376 1.9952 -3.0267
C -1.2977 0.1385 -2.4431
C -0.7730 -1.4089 2.6565
H 0.9362 -2.2337 -2.8049
H 0.7606 2.4380 -1.4234
Si 0.4669 0.0026 -1.8382
H -1.8844 1.0820 3.0384
H 0.0563 -1.5722 -0.0169
H -1.8259 -0.8112 -2.3451
H -0.3786 1.9976 3.1060
H -0.7218 0.7679 4.3255
H 1.5247 -0.6675 0.2696
H -1.8282 -1.4077 2.3734
C -0.2617 0.3565 0.9179
C -0.8191 1.0136 3.2680
H -0.7130 -1.6626 3.7151
H -0.2745 -2.1979 2.0960
H 1.4044 -0.9583 -3.9278
H 2.3209 1.6374 -1.6090
H 0.9074 -0.0864 2.6467
C 1.3943 -1.2461 -2.8756
H -1.8528 0.8891 -1.8785
H 2.4304 -1.3362 -2.5454
H -1.3268 0.4282 -3.4948
C 0.4815 -0.5646 -0.0510
C 1.2971 1.6723 -1.9852
SMILES: CC(C)CC[Si](C)(C)C

36
C12H21NOSi
N -2.1649 3.1179 -4.2067
C 0.9066 -0.7535 3.7866
H -0.9249 -3.2437 1.2328
H 2.9945 -1.5851 1.3858
C -0.4446 0.3124 -1.5588
H -3.1034 2.8958 -4.4954
C 0.3494 1.1161 -2.3735
H -1.6534 -2.3612 2.5749
Si 0.6347 -1.5089 2.0983
C 0.0565 -0.1686 0.8906
C -0.7225 -2.7954 2.2069
H 0.5443 1.5424 2.1007
H 1.7164 -0.0236 3.7590
H 2.6052 1.7962 0.9984
H 2.5377 -3.0845 2.2104
C -1.8287 0.4554 -1.6626
C 0.7608 1.1591 1.0994
H -1.0038 0.0055 1.1156
H 1.2154 -0.7951 -0.8162
C 2.2035 -2.3253 1.5010
O 2.1664 0.9460 0.9474
H -1.5926 3.3464 -5.0025
C -2.4001 1.3614 -2.5444
H -3.4773 1.4519 -2.6061
H -2.4748 -0.1576 -1.0453
C -0.2105 2.0277 -3.2616
H 0.4296 2.6427 -3.8815
C -1.5946 2.1601 -3.3586
H 1.1719 -1.5224 4.5139
H 0.4142 1.8951 0.3678
H -0.3245 -1.6203 -0.6658
C 0.1632 -0.6463 -0.5711
H 1.4269 1.0275 -2.3123
H 2.0557 -2.8157 0.5378
H -0.4406 -3.6017 2.8862
H 0.0082 -0.2509 4.1491
SMILES: C[Si](C)(C)[C@@H](CO)Cc1ccc(N)cc1